Electron affinities of radicals (calculated, isolated molecules, 298.15 K, machine-learned potential, ±0.5 kcal/mol)

radical,anion,electron affinity (kcal/mol)
N#C[CH]CCc1ccccc1,N#C[CH-]CCc1ccccc1,35.9
N#C[CH]CF,N#C[CH-]CF,50.0
N#C[CH]COc1ccccc1,N#C[CH-]COc1ccccc1,48.5
N#CCC[S],N#CCC[S-],60.0
N#C[CH]Cc1ccc(F)cc1,N#C[CH-]Cc1ccc(F)cc1,39.6
N#C[CH]Cc1ccco1,N#C[CH-]Cc1ccco1,36.6